Computed bond lengths and angles (gas phase, atoms numbered as in the SMILES, hydrogens last):

CC(=O)CNC(N)=O

bond	length (Å)
C1-C2	1.502
C2=O3	1.212
C2-C4	1.511
C4-N5	1.436
N5-C6	1.369
C6-N7	1.380
C6=O8	1.216

angle	value (degrees)
C1-C2-O3	122.7
C1-C2-C4	116.2
O3-C2-C4	121.1
C2-C4-N5	110.0
C4-N5-C6	118.6
N5-C6-N7	114.3
N5-C6-O8	122.9
N7-C6-O8	122.9

C[Si](C)(C)[C@H]1C=C1c1ccncc1

bond	length (Å)
C1-Si2	1.867
Si2-C3	1.871
Si2-C4	1.870
Si2-C5	1.868
C5-C6	1.528
C6=C7	1.295
C7-C8	1.440
C8:C9	1.397
C9:C10	1.386
C10:N11	1.339
N11:C12	1.334
C12:C13	1.390
C7-C5	1.523
C13:C8	1.394

angle	value (degrees)
C1-Si2-C3	110.0
C1-Si2-C4	110.2
C1-Si2-C5	108.2
C3-Si2-C4	109.1
C3-Si2-C5	109.7
C4-Si2-C5	109.7
Si2-C5-C6	121.1
Si2-C5-C7	121.0
C6-C5-C7	50.3
C5-C6-C7	64.6
C6-C7-C8	151.9
C6-C7-C5	65.1
C8-C7-C5	143.0
C7-C8-C9	121.7

CC(=O)CCC=C=CC1CC1

bond	length (Å)
C1-C2	1.505
C2=O3	1.211
C2-C4	1.517
C4-C5	1.517
C5-C6	1.508
C6=C7	1.308
C7=C8	1.311
C8-C9	1.479
C9-C10	1.507
C10-C11	1.499
C11-C9	1.509

angle	value (degrees)
C1-C2-O3	122.0
C1-C2-C4	116.2
O3-C2-C4	121.7
C2-C4-C5	113.2
C4-C5-C6	113.0
C5-C6-C7	123.7
C6-C7-C8	176.0
C7-C8-C9	123.7
C8-C9-C10	119.0
C8-C9-C11	118.6
C10-C9-C11	59.6
C9-C10-C11	60.3
C10-C11-C9	60.1

CS[C@]1(C(=O)OCP(C)C)C[C@H](N)[C@H](OCc2nncs2)CS1

bond	length (Å)
C1-S2	1.803
S2-C3	1.819
C3-C4	1.530
C4=O5	1.204
C4-O6	1.339
O6-C7	1.441
C7-P8	1.839
P8-C9	1.835
P8-C10	1.836
C3-C11	1.532
C11-C12	1.529
C12-N13	1.457
C12-C14	1.529
C14-O15	1.422
O15-C16	1.409
C16-C17	1.498
C17:N18	1.302
N18:N19	1.370
N19:C20	1.299
C20:S21	1.716
C14-C22	1.524
C22-S23	1.803
S23-C3	1.816
S21:C17	1.724

angle	value (degrees)
C1-S2-C3	104.0
S2-C3-C4	108.3
S2-C3-C11	105.2
S2-C3-S23	109.2
C4-C3-C11	110.0
C4-C3-S23	112.8
C11-C3-S23	111.0
C3-C4-O5	123.8
C3-C4-O6	112.3
O5-C4-O6	124.0
C4-O6-C7	115.8
O6-C7-P8	110.9
C7-P8-C9	99.7
C7-P8-C10	99.0

CS[C@]1(C(=O)OCP(C)C)C[C@@H](N)[C@H](OCc2nncs2)CS1

bond	length (Å)
C1-S2	1.799
S2-C3	1.832
C3-C4	1.521
C4=O5	1.204
C4-O6	1.338
O6-C7	1.439
C7-P8	1.845
P8-C9	1.835
P8-C10	1.837
C3-C11	1.531
C11-C12	1.524
C12-N13	1.460
C12-C14	1.516
C14-O15	1.425
O15-C16	1.410
C16-C17	1.493
C17:N18	1.298
N18:N19	1.371
N19:C20	1.299
C20:S21	1.717
C14-C22	1.520
C22-S23	1.801
S23-C3	1.818
S21:C17	1.722

angle	value (degrees)
C1-S2-C3	102.0
S2-C3-C4	106.5
S2-C3-C11	107.5
S2-C3-S23	113.8
C4-C3-C11	112.1
C4-C3-S23	105.4
C11-C3-S23	111.4
C3-C4-O5	123.9
C3-C4-O6	112.0
O5-C4-O6	124.1
C4-O6-C7	114.8
O6-C7-P8	106.9
C7-P8-C9	98.2
C7-P8-C10	96.2

CS[C@]1(C(=O)OCP(C)C)C[C@@H](N)[C@@H](OCc2nncs2)CS1

bond	length (Å)
C1-S2	1.799
S2-C3	1.830
C3-C4	1.527
C4=O5	1.201
C4-O6	1.340
O6-C7	1.446
C7-P8	1.847
P8-C9	1.836
P8-C10	1.832
C3-C11	1.533
C11-C12	1.526
C12-N13	1.455
C12-C14	1.528
C14-O15	1.417
O15-C16	1.410
C16-C17	1.505
C17:N18	1.301
N18:N19	1.366
N19:C20	1.300
C20:S21	1.713
C14-C22	1.523
C22-S23	1.800
S23-C3	1.823
S21:C17	1.725

angle	value (degrees)
C1-S2-C3	102.4
S2-C3-C4	108.9
S2-C3-C11	106.9
S2-C3-S23	113.3
C4-C3-C11	107.9
C4-C3-S23	107.5
C11-C3-S23	112.2
C3-C4-O5	123.8
C3-C4-O6	111.3
O5-C4-O6	125.0
C4-O6-C7	116.4
O6-C7-P8	113.6
C7-P8-C9	99.3
C7-P8-C10	100.5